## Bond lengths and angles of C=C[C@@H]1CC[C@](N)([Si](C)(C)C)CC[C@@H]1C(N)=O, computed (isolated molecules, atoms numbered as in the SMILES, hydrogens last)

| bond | length (Å) |
| --- | --- |
| C1=C2 | 1.333 |
| C2-C3 | 1.502 |
| C3-C4 | 1.535 |
| C4-C5 | 1.532 |
| C5-C6 | 1.542 |
| C6-N7 | 1.482 |
| C6-Si8 | 1.905 |
| Si8-C9 | 1.867 |
| Si8-C10 | 1.871 |
| Si8-C11 | 1.873 |
| C6-C12 | 1.536 |
| C12-C13 | 1.533 |
| C13-C14 | 1.541 |
| C14-C15 | 1.522 |
| C15-N16 | 1.361 |
| C15=O17 | 1.219 |
| C14-C3 | 1.541 |

| angle | value (degrees) |
| --- | --- |
| C1-C2-C3 | 124.0 |
| C2-C3-C4 | 110.5 |
| C2-C3-C14 | 110.2 |
| C4-C3-C14 | 115.6 |
| C3-C4-C5 | 113.4 |
| C4-C5-C6 | 117.2 |
| C5-C6-N7 | 110.8 |
| C5-C6-Si8 | 112.5 |
| C5-C6-C12 | 112.5 |
| N7-C6-Si8 | 104.7 |
| N7-C6-C12 | 107.5 |
| Si8-C6-C12 | 108.4 |
| C6-Si8-C9 | 109.2 |
| C6-Si8-C10 | 111.2 |